**Acidities (computed, isolated molecules, 298.15 K, machine-learned potential, ±0.02 eV)**

CSc1ccc(C(N)=O)cn1:

{"ion_formed": "CSc1ccc(C([NH-])=O)cn1", "atom": "N", "deprotonation_enthalpy_ev": 15.139}

CSc1ccc(CN)cn1:

{"ion_formed": "CSc1ccc(C[NH-])cn1", "atom": "N", "deprotonation_enthalpy_ev": 16.734}

CSc1ccc(N)cn1:

{"ion_formed": "CSc1ccc([NH-])cn1", "atom": "N", "deprotonation_enthalpy_ev": 15.611}

CSc1ccc(N)nc1:

{"ion_formed": "CSc1ccc([NH-])nc1", "atom": "N", "deprotonation_enthalpy_ev": 15.406}